Calculated forces (±0.009 eV/Å), one bond to hydrogen stretched or pressed. Atoms in the order of the SMILES, hydrogens last

molecule,bond,relaxed length (Å),length (Å),"force on H, away from its neighbour (eV/Å)",energy above the relaxed shape (eV)
CP(C)[C@@H]1NC(=O)[C@H]1CC(=O)O,C1–H15,1.10,1.43,-4.33,0.97
N#C[C@@H]1CCC=C1OC(F)(F)F,C5–H16,1.09,1.19,-2.63,0.16
Sc1ccc([C@@H]2CO2)o1,C7–H15,1.08,1.29,-4.07,0.54
N[C@@](O)(CCc1ccccc1)[C@@H]1CO1,C7–H22,1.08,0.95,6.60,0.38
C=C[C@@H](CO)N/C=C/c1ccc(OC)cc1,N6–H24,1.01,1.32,-5.26,1.10
O=C(COC(F)(F)F)/N=C\c1ccncc1,C3–H17,1.09,1.42,-4.46,0.99